**Enthalpies of isomers, calculated (gas phase, 298.15 K)**

**C10H13NO3S (±1 kJ/mol)**

isomer                                 relative enthalpy (kJ/mol)
COc1ccc([C@@H]2N[C@H]2S(C)(=O)=O)cc1   0.0
COc1ccc([C@@H]2N[C@@H]2S(C)(=O)=O)cc1  13.9

**C13H8F3N5O (±1.3 kJ/mol)**

isomer                                    relative enthalpy (kJ/mol)
FC(F)(F)O/C(=C\c1cccnc1)c1nncc2nc[nH]c12  0.0
FC(F)(F)O/C(=C/c1cccnc1)c1nncc2nc[nH]c12  12.9

**C6H15BN2O3 (±2 kJ/mol)**

isomer                             relative enthalpy (kJ/mol)
CC(C)CNC(=O)[C@@H](N)B(O)O         0.0
N[C@@H]1C[C@H](B(O)O)[C@H](CCO)N1  78.7
CN(C)CC(=O)N(C)CB(O)O              97.1
ONC[C@@H]1CC[C@@H](B(O)O)CN1       243.6

**C6H14N2O2 (±1.9 kJ/mol)**

isomer                  relative enthalpy (kJ/mol)
CC(=O)N[C@@H](CN)CCO    0.0
COC[C@@H](CN)CC(N)=O    35.4
CN(C)[C@@H](CN)CC(=O)O  36.7